## Proton affinities, computed (gas phase, 298.15 K, machine-learned potential, ±0.5 kcal/mol)

### O=C1CCCC1B(O)O

ion formed: atom | proton affinity (kcal/mol)
- OB(O)C1CCCC1=[OH+]: O | 205.1
- O=C1CCCC1B(O)[OH2+]: O | 180.9

### O=C1CCCC1C(F)(F)F

- [OH+]=C1CCCC1C(F)(F)F: O | 190.9

### O=C1CCCC1C1CCC1

- [OH+]=C1CCCC1C1CCC1: O | 203.7